Distorted molecules: calculated positions (Å) and forces (eV/Å, ±0.009); atoms in the order of the SMILES, hydrogens last

# [N-]=[N+]=N[C@H]1CCC[C@H](F)C1

Energy above the relaxed shape: 6.71 eV

N1: at (0.81, -2.07, -3.75); force (1.14, 6.81, 6.60)
N2: at (0.99, -1.16, -2.83); force (-0.31, -6.44, -5.98)
N3: at (1.37, -0.39, -1.94); force (1.34, -1.50, -2.02)
C4: at (0.36, -0.05, -1.01); force (-3.68, 0.33, -0.09)
C5: at (-0.12, -1.29, -0.16); force (6.36, 4.17, 3.98)
C6: at (-0.98, -0.74, 1.09); force (2.74, -5.00, -1.47)
C7: at (-0.43, 0.36, 1.84); force (-10.76, 7.76, -4.38)
C8: at (-0.07, 1.66, 0.94); force (-5.35, -10.98, -7.90)
F9: at (-1.47, 2.00, 0.23); force (3.25, -0.24, 1.83)
C10: at (0.86, 1.18, -0.29); force (-9.76, 5.65, -3.09)
H11: at (-0.48, 0.17, -1.67); force (-0.36, 0.65, 0.56)
H12: at (-0.27, -2.04, -0.86); force (-1.56, -1.96, -0.86)
H13: at (1.03, -1.54, 0.28); force (-2.78, -0.12, -0.68)
H14: at (-1.80, -0.54, 0.60); force (-4.97, 1.34, -1.72)
H15: at (-1.12, -1.62, 1.74); force (-0.15, 0.56, -0.22)
H16: at (-1.30, 0.71, 2.53); force (2.29, -0.74, -0.56)
H17: at (0.35, 0.04, 2.14); force (10.56, -3.57, 5.57)
H18: at (0.22, 2.35, 1.48); force (2.75, 7.78, 5.01)
H19: at (1.68, 0.91, 0.04); force (8.71, -1.71, 3.33)
H20: at (0.85, 2.15, -1.07); force (0.54, -2.80, 2.09)

# C=CO[C@H](/C=C/COC)C(N)=O

Energy above the relaxed shape: 1.93 eV

C1: at (-1.62, -1.77, -0.75); force (-6.40, -1.63, 4.44)
C2: at (-0.79, -1.55, -1.64); force (3.56, 0.63, -7.99)
O3: at (0.50, -1.21, -1.51); force (1.43, 1.33, 0.97)
C4: at (1.00, -1.10, -0.13); force (0.83, -1.64, -1.66)
C5: at (0.67, 0.11, 0.65); force (-2.08, 2.12, -5.56)
C6: at (0.10, 1.20, 0.05); force (-0.14, -3.17, -0.16)
C7: at (-0.30, 2.40, 0.71); force (2.14, 1.96, 3.03)
O8: at (-1.65, 2.72, 0.81); force (0.45, -0.25, -1.68)
C9: at (-2.38, 1.74, 1.49); force (-2.27, 5.08, 3.71)
C10: at (2.56, -1.32, -0.20); force (-2.49, 0.57, 3.26)
N11: at (3.08, -1.35, -1.38); force (1.63, -0.24, -1.11)
O12: at (3.16, -1.39, 0.87); force (0.04, -0.13, -0.52)
H13: at (-2.64, -2.08, -1.09); force (1.09, 0.33, 0.57)
H14: at (-1.49, -1.67, 0.34); force (0.12, 0.03, -0.73)
H15: at (-1.01, -1.66, -2.87); force (0.37, 0.27, 3.66)
H16: at (0.56, -2.00, 0.30); force (0.35, -0.19, 0.74)
H17: at (0.97, 0.14, 1.59); force (1.32, 0.03, 4.18)
H18: at (-0.27, 1.11, -0.96); force (0.22, -0.22, -0.43)
H19: at (0.26, 3.26, 0.25); force (-0.90, -0.50, 0.48)
H20: at (0.11, 2.28, 1.80); force (-0.45, 0.54, -1.29)
H21: at (-2.03, 1.82, 2.58); force (-0.46, -0.78, -1.25)
H22: at (-3.44, 2.20, 1.49); force (1.56, -1.16, 0.05)
H23: at (-2.41, 0.80, 1.14); force (0.37, -3.02, -1.44)
H24: at (2.50, -1.24, -2.18); force (-0.47, 0.02, -0.90)
H25: at (4.07, -1.46, -1.42); force (0.18, 0.02, -0.38)

# CC/C=C(/C)[Si](C)(C)C

Energy above the relaxed shape: 0.15 eV

C1: at (-0.84, 3.06, 0.62); force (0.00, -0.01, -0.02)
C2: at (0.27, 2.23, -0.03); force (0.02, 0.01, 0.02)
C3: at (-0.26, 1.33, -1.10); force (-0.01, -0.02, -0.03)
C4: at (-0.30, -0.01, -1.08); force (0.00, 0.02, 0.00)
C5: at (-0.90, -0.73, -2.27); force (-0.02, -0.01, 0.01)
Si6: at (0.35, -1.06, 0.34); force (-0.04, 0.02, -0.05)
C7: at (2.21, -0.89, 0.50); force (0.01, 0.01, 0.02)
C8: at (-0.04, -2.85, -0.03); force (-1.21, 1.98, -2.55)
C9: at (-0.48, -0.61, 1.95); force (-0.01, -0.01, 0.00)
H10: at (-1.38, 3.63, -0.13); force (0.00, 0.01, 0.00)
H11: at (-1.56, 2.41, 1.12); force (0.00, 0.00, 0.00)
H12: at (-0.44, 3.76, 1.35); force (0.00, 0.01, 0.01)
H13: at (1.01, 2.91, -0.47); force (-0.01, 0.00, 0.00)
H14: at (0.80, 1.66, 0.74); force (0.00, 0.00, 0.00)
H15: at (-0.68, 1.85, -1.96); force (0.01, 0.00, 0.01)
H16: at (-0.18, -1.41, -2.73); force (0.00, 0.01, 0.00)
H17: at (-1.24, -0.03, -3.03); force (0.01, 0.00, 0.00)
H18: at (-1.75, -1.35, -1.97); force (0.02, 0.01, -0.01)
H19: at (2.51, 0.12, 0.75); force (0.00, -0.01, -0.01)
H20: at (2.59, -1.57, 1.27); force (0.00, 0.00, 0.00)
H21: at (2.69, -1.16, -0.44); force (0.01, -0.01, -0.01)
H22: at (0.42, -3.19, -0.96); force (-0.02, 0.05, -0.06)
H23: at (0.30, -3.43, 0.71); force (1.28, -2.12, 2.71)
H24: at (-1.12, -3.02, -0.11); force (-0.02, 0.06, -0.06)
H25: at (-0.17, -1.30, 2.74); force (0.00, 0.01, 0.00)
H26: at (-0.25, 0.40, 2.28); force (0.00, 0.00, 0.00)
H27: at (-1.57, -0.69, 1.86); force (0.01, 0.00, 0.00)

# CC(C)/C=N/C(=O)CCc1ccccc1

Energy above the relaxed shape: 6.63 eV

C1: at (-1.20, 2.17, 2.55); force (-2.56, 0.46, 3.53)
C2: at (-1.78, 1.30, 1.39); force (2.42, 4.20, 0.36)
C3: at (-1.67, 2.21, 0.15); force (-2.07, 1.76, -2.67)
C4: at (-1.00, 0.12, 1.17); force (4.39, -1.04, 3.34)
N5: at (0.09, -0.16, 1.91); force (-3.38, 1.67, -1.15)
C6: at (0.66, -1.43, 1.64); force (17.47, 30.44, -3.81)
O7: at (0.20, -2.30, 1.72); force (-17.07, -32.02, 3.29)
C8: at (2.12, -1.26, 1.14); force (2.74, 0.65, 4.04)
C9: at (2.27, -1.83, -0.18); force (3.68, -2.26, -3.15)
C10: at (1.37, -1.27, -1.25); force (2.55, 2.35, 2.12)
C11: at (0.31, -1.99, -1.57); force (-5.02, -1.51, -2.14)
C12: at (-0.75, -1.49, -2.35); force (0.15, 3.52, -2.20)
C13: at (-0.63, -0.11, -2.87); force (0.83, -3.57, 0.92)
C14: at (0.57, 0.51, -2.62); force (0.94, 3.54, 0.55)
C15: at (1.54, 0.09, -1.71); force (-8.20, -7.47, -2.76)
H16: at (-1.94, 3.05, 2.83); force (1.45, -1.39, -1.26)
H17: at (-0.18, 2.57, 2.54); force (-0.41, -0.44, -0.60)
H18: at (-1.33, 1.62, 3.57); force (0.66, 0.41, -1.68)
H19: at (-2.78, 1.12, 1.65); force (-1.45, -0.53, -0.05)
H20: at (-2.44, 3.14, 0.19); force (1.90, -2.15, 0.21)
H21: at (-1.96, 1.68, -0.81); force (0.04, 0.25, 1.08)
H22: at (-0.67, 2.63, -0.17); force (-0.81, -0.58, 1.24)
H23: at (-1.20, -0.49, 0.36); force (-0.80, -1.47, -1.76)
H24: at (2.40, -0.22, 1.18); force (-0.13, 0.75, -0.18)
H25: at (2.97, -1.71, 1.94); force (-2.51, 0.69, -2.03)
H26: at (3.40, -1.73, -0.66); force (-2.47, -0.13, 1.59)
H27: at (2.16, -2.95, -0.04); force (-0.21, 1.05, -0.73)
H28: at (0.03, -2.98, -1.27); force (1.04, -0.47, 0.68)
H29: at (-1.62, -2.01, -2.78); force (0.49, -0.37, 0.96)
H30: at (-1.28, 0.33, -3.57); force (-0.71, 0.01, -0.19)
H31: at (0.71, 1.56, -3.00); force (-0.18, -1.22, 0.17)
H32: at (2.29, 0.57, -1.46); force (7.25, 4.87, 2.25)

# CC#C/C=C\C=C/F

Energy above the relaxed shape: 1.30 eV

C1: at (0.04, 1.78, 2.84); force (0.64, -1.70, -3.41)
C2: at (-0.53, 1.08, 1.63); force (5.42, 6.65, 11.30)
C3: at (-0.93, 0.54, 0.75); force (-5.14, -7.05, -11.08)
C4: at (-1.49, -0.19, -0.36); force (1.34, -1.73, -2.46)
C5: at (-0.79, -0.88, -1.37); force (1.51, 0.73, 1.13)
C6: at (0.71, -0.97, -1.39); force (-2.56, 2.25, 2.19)
C7: at (1.45, -1.47, -2.32); force (0.78, -2.04, -1.98)
F8: at (0.91, -2.22, -3.35); force (0.65, 0.90, 0.80)
H9: at (1.13, 1.79, 2.76); force (-0.20, 0.10, 0.23)
H10: at (-0.29, 1.28, 3.68); force (-0.48, -0.91, 1.94)
H11: at (-0.36, 2.73, 2.79); force (-0.55, 2.21, 0.33)
H12: at (-2.55, -0.33, -0.50); force (-0.45, 0.59, 0.47)
H13: at (-1.16, -1.36, -2.29); force (-0.83, 0.37, 1.08)
H14: at (1.22, -0.41, -0.60); force (0.00, -0.25, -0.19)
H15: at (2.54, -1.46, -2.30); force (-0.14, -0.12, -0.35)

# C=CC/C=C/N[C@H](C=C)[C@H]1CO1

Energy above the relaxed shape: 5.26 eV

C1: at (-0.22, 1.53, -3.35); force (-0.67, -0.74, 2.71)
C2: at (1.12, 1.22, -3.33); force (-1.34, 1.66, -3.98)
C3: at (1.92, 0.58, -2.29); force (-0.08, 2.44, 2.65)
C4: at (1.06, 0.20, -1.11); force (0.56, -0.94, 0.78)
C5: at (1.25, 0.64, 0.16); force (0.86, -0.29, -1.31)
N6: at (0.64, 0.17, 1.27); force (-0.51, -1.41, 1.98)
C7: at (-0.45, -0.77, 1.17); force (1.14, 2.43, 6.96)
C8: at (-1.57, -0.09, 0.83); force (-10.58, 4.29, -6.83)
C9: at (-2.50, -0.38, -0.37); force (14.72, -9.05, 7.43)
C10: at (-0.82, -1.28, 2.71); force (-3.86, -2.22, -6.41)
C11: at (0.21, -1.61, 3.53); force (5.55, -0.13, 2.35)
O12: at (-0.58, -0.36, 3.62); force (0.89, 1.25, 2.78)
H13: at (-0.91, 2.07, -4.08); force (1.71, -0.90, 0.71)
H14: at (-0.76, 1.22, -2.33); force (0.93, 0.77, -2.31)
H15: at (1.71, 1.48, -4.29); force (-0.83, -0.30, 1.38)
H16: at (2.62, 1.40, -1.89); force (-0.68, -1.14, -0.70)
H17: at (2.54, -0.16, -2.72); force (0.40, -1.00, -0.16)
H18: at (0.36, -0.62, -1.23); force (-0.19, 0.25, -0.30)
H19: at (2.10, 1.26, 0.38); force (0.19, 0.78, 0.01)
H20: at (0.60, 0.61, 2.21); force (0.46, 0.07, -1.46)
H21: at (-0.39, -1.61, 0.71); force (1.48, -4.93, -3.44)
H22: at (-2.00, 0.89, 1.29); force (1.57, -1.90, -0.11)
H23: at (-3.13, 0.21, -0.56); force (-9.19, 7.84, -3.02)
H24: at (-2.08, -1.30, -0.90); force (-1.41, 1.47, 0.04)
H25: at (-1.81, -1.95, 2.78); force (2.00, 1.81, -0.41)
H26: at (1.40, -1.44, 3.27); force (-3.30, -0.37, 0.46)
H27: at (0.02, -2.33, 4.32); force (0.17, 0.27, 0.18)